**Computed reaction enthalpies from bond strengths (isolated molecules, 298.15 K, bond dissociation enthalpies in kJ/mol, from a machine-learned potential, ±2 kJ/mol)**

NC=COCCCO + [H][H] → CCCOC=CN + O
Broken: C-O in NC=COCCCO 401, H-H in [H][H] 435
Formed: C-H in CCCOC=CN 424, O-H in O 496
ΔH = 836 - 920 = -84 kJ/mol

C=CCOC(C#N)C=C + Cl → C=CCl + C=CCOCC#N
Broken: C-C in C=CCOC(C#N)C=C 374, Cl-H in Cl 431
Formed: C-Cl in C=CCl 396, C-H in C=CCOCC#N 371
ΔH = 805 - 767 = 38 kJ/mol

CC#CCC(Br)CC + S → CCS + CC#CCCBr
Broken: C-C in CC#CCC(Br)CC 378, S-H in S 380
Formed: C-S in CCS 311, C-H in CC#CCCBr 418
ΔH = 758 - 729 = 29 kJ/mol

COOCO + C → CC + OCOO
Broken: C-O in COOCO 286, C-H in C 438
Formed: C-C in CC 377, O-H in OCOO 366
ΔH = 724 - 743 = -19 kJ/mol

CO[SiH2]CF + O → CO[SiH2]CO + F
Broken: C-F in CO[SiH2]CF 435, O-H in O 496
Formed: C-O in CO[SiH2]CO 364, F-H in F 570
ΔH = 931 - 934 = -3 kJ/mol

C=CC=NC(F)(F)F + N → NC(F)(F)F + C=CC=N
Broken: C-N in C=CC=NC(F)(F)F 369, N-H in N 449
Formed: C-N in NC(F)(F)F 436, N-H in C=CC=N 381
ΔH = 818 - 817 = 1 kJ/mol

OC1CCC(Cl)CC1 + C → CC1CCC(O)CC1 + Cl
Broken: C-Cl in OC1CCC(Cl)CC1 361, C-H in C 438
Formed: C-C in CC1CCC(O)CC1 374, Cl-H in Cl 431
ΔH = 799 - 805 = -6 kJ/mol